A relaxed molecule: calculated positions (Å); atoms in the order of the SMILES, hydrogens last

## N#CC[C@H]1CC[C@H](C(F)(F)F)CC1

Triple bond: N1#C2

Angles: N1–C2–C3 178°, C2–C3–C4 112°, C3–C4–C5 112°, C3–C4–C13 111°, C5–C4–C13 111°, C4–C5–C6 112°, C5–C6–C7 110°, C6–C7–C8 111°, C6–C7–C12 111°, C8–C7–C12 111°, C7–C8–F9 111°, C7–C8–F10 112°, C7–C8–F11 112°, F9–C8–F10 107°, F9–C8–F11 107°, F10–C8–F11 107°, C7–C12–C13 110°, C4–C13–C12 111°

C7 [C@H]: H21, C8, C12 anticlockwise seen from C6

atom x y z
N1 -0.42 3.90 -0.94
C2 0.01 2.97 -1.47
C3 0.55 1.77 -2.11
C4 0.42 0.53 -1.21
C5 1.21 0.69 0.08
C6 1.09 -0.55 0.97
C7 -0.38 -0.85 1.26
C8 -0.51 -2.07 2.15
F9 -1.79 -2.32 2.45
F10 0.14 -1.91 3.31
F11 -0.02 -3.17 1.57
C12 -1.17 -1.03 -0.03
C13 -1.04 0.21 -0.91
H14 0.02 1.62 -3.05
H15 1.60 1.95 -2.35
H16 0.85 -0.31 -1.78
H17 0.84 1.56 0.62
H18 2.26 0.88 -0.14
H19 1.64 -0.40 1.90
H20 1.54 -1.41 0.46
H21 -0.81 -0.03 1.83
H22 -0.78 -1.90 -0.57
H23 -2.22 -1.22 0.19
H24 -1.49 1.06 -0.41
H25 -1.59 0.06 -1.84